# Effects of one substituent (calculated, gas phase, 298.15 K, from a machine-learned potential, ±2 kJ/mol)

## Deprotonation enthalpy

substituent: molecule | product | deprotonation enthalpy (kJ/mol)
- methylsulfonyl: CS(=O)(=O)CNC(=O)CC(=O)O | CS(=O)(=O)C[N-]C(=O)CC(=O)O | 1353
- dimethylamino: CN(C)CNC(=O)CC(=O)O | CN(C)C[N-]C(=O)CC(=O)O | 1404
- chloro: O=C(O)CC(=O)NCCl | O=C(O)CC(=O)[N-]CCl | 1378
- acetamido: CC(=O)NCNC(=O)CC(=O)O | CC(=O)NC[N-]C(=O)CC(=O)O | 1444
- aminomethyl: NCCNC(=O)CC(=O)O | NCC[N-]C(=O)CC(=O)O | 1411
- acetoxy: CC(=O)OCNC(=O)CC(=O)O | CC(=O)OC[N-]C(=O)CC(=O)O | 1395
- mercapto: O=C(O)CC(=O)NCS | O=C(O)CC(=O)[N-]CS | 1396
- nitro: O=C(O)CC(=O)NC[N+](=O)[O-] | O=C(O)CC(=O)[N-]C[N+](=O)[O-] | 1367

## Hydrogenation of the C#C bond to C=C with [H][H]

substituent: molecule | product | reaction enthalpy (kJ/mol)
- cyanomethyl: C=CCC#CCC#N | C=CCC=CCC#N | -178
- hydroxymethyl: C=CCC#CCO | C=CCC=CCO | -171
- acetoxy: C=CCC#COC(C)=O | C=CCC=COC(C)=O | -222
- dimethylamino: C=CCC#CN(C)C | C=CCC=CN(C)C | -190
- carboxymethyl: C=CCC#CCC(=O)O | C=CCC=CCC(=O)O | -168
- 2-hydroxyethyl: C=CCC#CCCO | C=CCC=CCCO | -161
- methoxymethyl: C=CCC#CCOC | C=CCC=CCOC | -169
- acetamido: C=CCC#CNC(C)=O | C=CCC=CNC(C)=O | -197

## Proton affinity

substituent: molecule | product | proton affinity (kJ/mol)
- H: CC(O)CO | CC([OH2+])CO | 817
- ethyl: CCCC(O)CO | CCCC([OH2+])CO | 824
- chloro: OCC(O)CCl | OCC([OH2+])CCl | 802
- methylsulfonyl: CS(=O)(=O)CC(O)CO | CS(=O)(=O)CC([OH2+])CO | 848
- ethynyl: C#CCC(O)CO | C#CCC([OH2+])CO | 823
- hydroxy: OCC(O)CO | OCC([OH2+])CO | 831
- bromo: OCC(O)CBr | OCC([OH2+])CBr | 805
- methyl: CCC(O)CO | CCC([OH2+])CO | 820